Bonds broken and formed, calculated (gas phase, 298.15 K, bond dissociation enthalpies in kcal/mol, machine-learned potential, ±0.6 kcal/mol):

CC(=O)OC(O)C=CC(=O)CO + N -> CC(=O)ON + O=C(C=CCO)CO
Broken: O-C in CC(=O)OC(O)C=CC(=O)CO 63.8, N-H in N 107.2
Formed: O-N in CC(=O)ON 57.0, C-H in O=C(C=CCO)CO 68.2
ΔH = 171.0 - 125.2 = 45.8 kcal/mol

CC(=O)CS(=O)(=O)NCC#N + CCl -> CCS(=O)(=O)NCC#N + CC(=O)Cl
Broken: C-C in CC(=O)CS(=O)(=O)NCC#N 85.8, C-Cl in CCl 83.6
Formed: C-C in CCS(=O)(=O)NCC#N 93.4, C-Cl in CC(=O)Cl 84.2
ΔH = 169.4 - 177.6 = -8.2 kcal/mol